Reaction thermochemistry (computed, isolated molecules, 298.15 K, ±0.03 to 0.05 eV)

reaction,ΔH (eV)
Cc1oc([N+](=O)[O-])cc1CO + O -> Cc1occc1CO + O[N+](=O)[O-],1.137
Cc1occ(Cl)c1CO + Cl -> Cc1occc1CO + ClCl,1.189
Cc1oc(Cl)cc1CO + Cl -> Cc1occc1CO + ClCl,1.151
ClC(C#CC1SCCc2ccccc21)Nc1ncc[nH]1 + Cl -> C(#CC1SCCc2ccccc21)CNc1ncc[nH]1 + ClCl,1.187
Clc1cccc2c1C(C#CCNc1ncc[nH]1)SCC2 + Cl -> C(#CC1SCCc2ccccc21)CNc1ncc[nH]1 + ClCl,1.249
C#CC1SCCc2ccccc21 + CCNc1ncc[nH]1 -> C(#CC1SCCc2ccccc21)CNc1ncc[nH]1 + C,-0.346
O=[N+]([O-])c1c[nH]c(NCC#CC2SCCc3ccccc32)n1 + O -> C(#CC1SCCc2ccccc21)CNc1ncc[nH]1 + O[N+](=O)[O-],1.293
C#Cc1nn(C(=O)NC)nc1Cc1nnn(CC(O)C2CCCC2)n1 + O -> C#Cc1nn(C(=O)O)nc1Cc1nnn(CC(O)C2CCCC2)n1 + CN,0.476
C=Cc1nn(C(=O)O)nc1Cc1nnn(CC(O)C2CCCC2)n1 -> C#Cc1nn(C(=O)O)nc1Cc1nnn(CC(O)C2CCCC2)n1 + [H][H],1.853
C#Cc1nn(C(=O)O)nc1Cc1nnn(CCO)n1 + CC1CCCC1 -> C#Cc1nn(C(=O)O)nc1Cc1nnn(CC(O)C2CCCC2)n1 + C,-0.323
C#Cc1nn(C(=O)O)nc1C + Cc1nnn(CC(O)C2CCCC2)n1 -> C#Cc1nn(C(=O)O)nc1Cc1nnn(CC(O)C2CCCC2)n1 + C,0.009
CP(C)c1ccc(C2CC2)cc1Cl + Cl -> CP(C)c1ccc(C2CC2)cc1 + ClCl,1.283
CP(C)c1ccc(C2CC2)c(Cl)c1 + Cl -> CP(C)c1ccc(C2CC2)cc1 + ClCl,1.266
CP(C)c1ccc(C2CC2)cc1[N+](=O)[O-] + O -> CP(C)c1ccc(C2CC2)cc1 + O[N+](=O)[O-],1.120
CC(C)c1ccc(P(C)C)cc1 -> CP(C)c1ccc(C2CC2)cc1 + [H][H],1.580
CC + CC(=O)NCNCNC=O -> CC(=O)NCNCNC(C)=O + C,-0.400
CC(=O)NCNCNC(=O)CCl + Cl -> CC(=O)NCNCNC(C)=O + ClCl,0.989
CC(=O)NCNCN + CC(=O)O -> CC(=O)NCNCNC(C)=O + O,-0.410
CC(=O)NCNC(Cl)NC(C)=O + Cl -> CC(=O)NCNCNC(C)=O + ClCl,1.295
CC(=O)NCC(=O)N(C)Cc1cccc(Cl)c1 + Cl -> CC(=O)NCC(=O)N(C)Cc1ccccc1 + ClCl,1.273
CC(=O)NCC(=O)N(C)C(Cl)c1ccccc1 + Cl -> CC(=O)NCC(=O)N(C)Cc1ccccc1 + ClCl,1.263
CC(=O)NCC(=O)N(C)Cc1ccc([N+](=O)[O-])cc1 + O -> CC(=O)NCC(=O)N(C)Cc1ccccc1 + O[N+](=O)[O-],1.308
CC(=O)O + CN(Cc1ccccc1)C(=O)CN -> CC(=O)NCC(=O)N(C)Cc1ccccc1 + O,-0.323
OB(O)C1CCCC2(F)CCCCCC2NC1Cl + Cl -> OB(O)C1CCCC2(F)CCCCCC2NC1 + ClCl,1.451
OB(O)C1CNC2CCCCCC2(F)CC(Cl)C1 + Cl -> OB(O)C1CCCC2(F)CCCCCC2NC1 + ClCl,1.270
C#Cc1cc(C(N)=O)ncc1Cl + Cl -> C#Cc1ccnc(C(N)=O)c1 + ClCl,1.186
C#Cc1ccnc(C(N)=O)c1[N+](=O)[O-] + O -> C#Cc1ccnc(C(N)=O)c1 + O[N+](=O)[O-],0.808
C#C + Cc1ccnc(C(N)=O)c1 -> C#Cc1ccnc(C(N)=O)c1 + C,-0.258